## Isomers (computed, isolated molecules, 298.15 K)

### C5H12N2O2 (±1.7 kJ/mol)

isomer                     relative enthalpy (kJ/mol)
CCC[C@@H](C)N[N+](=O)[O-]  331.2
CC[C@@H](N)C(=O)NCO        0.0

### C7H8O2S (±0.8 kJ/mol)

isomer                  relative enthalpy (kJ/mol)
C[S@@](=O)/C=C\c1ccco1  15.3
C[S@@](=O)/C=C/c1ccco1  0.0

### C18H30BNO2S (±1.4 kJ/mol)

isomer                                                                   relative enthalpy (kJ/mol)
OB(O)[C@@H]1C[C@@H](/C=N\[C@H]2CCC[C@H]3[C@H]2CC[C@@H]2CCC[C@@H]23)CS1   55.0
OB(O)[C@@H]1C[C@@H](/C=N\[C@H]2CCC[C@@H]3[C@H]2CC[C@@H]2CCC[C@@H]23)CS1  54.5
OB(O)[C@@H]1C[C@@H](/C=N/[C@@H]2CCC[C@H]3[C@@H]4CCC[C@@H]4CC[C@H]32)CS1  17.8
OB(O)[C@@H]1C[C@@H](/C=N/[C@H]2CCC[C@H]3[C@@H]4CCC[C@H]4CC[C@@H]32)CS1   0.0

### C9H9NO2 (±2 kJ/mol)

isomer                        relative enthalpy (kJ/mol)
O=NO/C=C\Cc1ccccc1            303.3
O=[N+]([O-])/C=C/Cc1ccccc1    301.6
Cc1ccc(/C=C/[N+](=O)[O-])cc1  283.1
N#CC/C=C\OCc1ccco1            190.1
O=CC/N=C\Oc1ccccc1            105.0
COC(=O)/C=C/c1ccncc1          37.4
CC(=O)C(=O)Cc1ccncc1          35.1
O=C(/C=C\O)Cc1ccncc1          35.0
CC(=O)O/C=C/c1ccncc1          31.3
NC(=O)/C=C/Oc1ccccc1          23.8
O=C(O)/C=N/Cc1ccccc1          7.9
O=C(O)C/C=C/c1ccncc1          0.0

### C5H2N4 (±1.7 kJ/mol)

isomer              relative enthalpy (kJ/mol)
C#Cc1ncnn1C#N       236.1
N#Cc1cc(C#N)[nH]n1  50.3
N#Cc1c[nH]c(C#N)n1  3.0
N#Cc1nc[nH]c1C#N    0.0

### C5H6N2O3 (±0.8 kJ/mol)

isomer                      relative enthalpy (kJ/mol)
C=C/C=N\C(=O)C[N+](=O)[O-]  4.8
C=C/C=N/C(=O)C[N+](=O)[O-]  0.0